# Isomers, computed (isolated molecules, 298.15 K)

## C13H16O2S (±0.3 kcal/mol)

| isomer | relative enthalpy (kcal/mol) |
| --- | --- |
| CS(=O)(=O)C/C=C/c1cccc(C2CC2)c1 | 0.0 |
| CS(=O)(=O)C/C=C\c1cccc(C2CC2)c1 | 1.6 |

## C13H25N3O3S2 (±0.3 kcal/mol)

| isomer | relative enthalpy (kcal/mol) |
| --- | --- |
| CC(=O)N[C@H]1C[C@H](S(N)(=O)=O)CC[C@H]2SCCC[C@]21CN | 0.0 |
| CC(=O)N[C@H]1C[C@@H](S(N)(=O)=O)CC[C@H]2SCCC[C@]21CN | 2.3 |
| CC(=O)N[C@H]1C[C@H](S(N)(=O)=O)CC[C@@H]2SCCC[C@]12CN | 3.8 |
| CC(=O)N[C@H]1C[C@H](S(N)(=O)=O)CC[C@@H]2SCCC[C@@]12CN | 4.3 |

## C10H16N2O2Si (±0.7 kcal/mol)

| isomer | relative enthalpy (kcal/mol) |
| --- | --- |
| C[Si](C)(C)N(C(=O)O)c1ccc(N)cc1 | 0.0 |
| COc1ncccc1C(=O)N[Si](C)(C)C | 13.1 |
| Cc1cc(C=O)cn1[Si](C)(C)CC(N)=O | 14.5 |
| C[Si](C)(C)N[C@H](C(=O)O)c1ccncc1 | 17.0 |
| C[Si](C)(c1cccc(N)c1)[C@H](N)C(=O)O | 25.8 |
| C[Si](C)(CO)c1ccc(N)c(C(N)=O)c1 | 28.8 |
| C[Si](C)(C)NC(=O)NOc1ccccc1 | 43.0 |
| CC(=O)[C@H](Oc1ccnnc1)[Si](C)(C)C | 76.6 |

## C10H17NO (±0.2 kcal/mol)

| isomer | relative enthalpy (kcal/mol) |
| --- | --- |
| CC(=O)C[C@H]1C[C@@H]1/C=C/N(C)C | 0.0 |
| CC(=O)C[C@H]1C[C@H]1/C=C/N(C)C | 0.1 |
| CC(=O)C[C@H]1C[C@H]1/C=C\N(C)C | 1.6 |
| CC(=O)C[C@H]1C[C@@H]1/C=C\N(C)C | 3.1 |

## C8H11NO (±0.2 kcal/mol)

| isomer | relative enthalpy (kcal/mol) |
| --- | --- |
| CO/C=C/[C@H]1C[C@H]1CC#N | 0.0 |
| CO/C=C/[C@H]1C[C@@H]1CC#N | 0.5 |
| CO/C=C\[C@H]1C[C@H]1CC#N | 0.7 |
| CO/C=C\[C@H]1C[C@@H]1CC#N | 1.7 |

## C10H12N2O4 (±0.7 kcal/mol)

| isomer | relative enthalpy (kcal/mol) |
| --- | --- |
| COc1ccc(N[C@H](C(N)=O)C(=O)O)cc1 | 0.0 |
| COc1ccc(N(NC(C)=O)C(=O)O)cc1 | 22.9 |
| CC(C)N(C(=O)O)c1ccc([N+](=O)[O-])cc1 | 58.9 |
| CCN[C@H](C(=O)O)c1ccc([N+](=O)[O-])cc1 | 69.0 |

## C10H12N2O2 (±0.6 kcal/mol)

| isomer | relative enthalpy (kcal/mol) |
| --- | --- |
| Nc1ccc([C@H]2CC[C@@H]2[N+](=O)[O-])cc1 | 0.0 |
| N[C@H]1CC[C@@H]1c1ccc([N+](=O)[O-])cc1 | 4.5 |

## C8H15N5OS (±0.2 kcal/mol)

| isomer | relative enthalpy (kcal/mol) |
| --- | --- |
| NN[C@H]1CSc2[nH]nnc2[C@H]1CCCO | 0.0 |
| NN[C@H]1CSc2[nH]nnc2[C@@H]1CCCO | 0.7 |